## Conformers, computed (isolated molecules, atoms numbered as in the SMILES, hydrogens last, ±0.4 kJ/mol)

### C=C/C=C(\OC(C)=O)C(=O)CF

conformer	shape	relative energy (kJ/mol)
1	C1-C2-C3-C4 -179°; C3-C4-O5-C6 -134°; C4-O5-C6-C7 -175°; C3-C4-C9-O10 20°; C4-C9-C11-F12 16°	0.0
2	C1-C2-C3-C4 180°; C3-C4-O5-C6 123°; C4-O5-C6-C7 169°; C3-C4-C9-O10 163°; C4-C9-C11-F12 -22°	1.6
3	C1-C2-C3-C4 -180°; C3-C4-O5-C6 101°; C4-O5-C6-C7 -178°; C3-C4-C9-O10 -3°; C4-C9-C11-F12 -176°	6.6
4	C1-C2-C3-C4 14°; C3-C4-O5-C6 136°; C4-O5-C6-C7 175°; C3-C4-C9-O10 -23°; C4-C9-C11-F12 -13°	12.7

### CC(C)c1c(OC(F)(F)F)ccc2c[nH]nc12

conformer	shape	relative energy (kJ/mol)
1	C1-C2-C4-C5 -117°; C4-C5-O6-C7 -101°; C5-O6-C7-F8 -64°	0.0
2	C1-C2-C4-C5 -60°; C4-C5-O6-C7 123°; C5-O6-C7-F8 80°	6.6

### C=CCC(=O)/C=C/[C@H](O)OC

conformer	shape	relative energy (kJ/mol)
1	C1-C2-C3-C4 -130°; C2-C3-C4-O5 -6°; C3-C4-C6-C7 179°; C6-C7-C8-O9 125°; C7-C8-O9-H20 -53°	0.0
2	C1-C2-C3-C4 -123°; C2-C3-C4-O5 -93°; C3-C4-C6-C7 1°; C6-C7-C8-O9 -16°; C7-C8-O9-H20 -56°	0.4
3	C1-C2-C3-C4 -115°; C2-C3-C4-O5 -110°; C3-C4-C6-C7 -177°; C6-C7-C8-O9 -14°; C7-C8-O9-H20 -58°	0.9
4	C1-C2-C3-C4 -128°; C2-C3-C4-O5 -6°; C3-C4-C6-C7 1°; C6-C7-C8-O9 -106°; C7-C8-O9-H20 -57°	3.5
5	C1-C2-C3-C4 -124°; C2-C3-C4-O5 -94°; C3-C4-C6-C7 -1°; C6-C7-C8-O9 -7°; C7-C8-O9-H20 173°	5.3

### C=CCC(=O)/C=C\[C@H](O)OC

conformer	shape	relative energy (kJ/mol)
1	C1-C2-C3-C4 -126°; C2-C3-C4-O5 -6°; C3-C4-C6-C7 -162°; C6-C7-C8-O9 -74°; C7-C8-O9-H20 76°; hydrogen bond O9-H···O5 2.02 Å	0.0
2	C1-C2-C3-C4 -129°; C2-C3-C4-O5 -4°; C3-C4-C6-C7 146°; C6-C7-C8-O9 64°; C7-C8-O9-H20 -55°; hydrogen bond O9-H···O5 1.83 Å	1.8
3	C1-C2-C3-C4 119°; C2-C3-C4-O5 123°; C3-C4-C6-C7 151°; C6-C7-C8-O9 62°; C7-C8-O9-H20 -56°; hydrogen bond O9-H···O5 1.81 Å	1.8
4	C1-C2-C3-C4 -13°; C2-C3-C4-O5 104°; C3-C4-C6-C7 -167°; C6-C7-C8-O9 -72°; C7-C8-O9-H20 76°; hydrogen bond O9-H···O5 2.00 Å	3.0
5	C1-C2-C3-C4 16°; C2-C3-C4-O5 -102°; C3-C4-C6-C7 152°; C6-C7-C8-O9 61°; C7-C8-O9-H20 -55°; hydrogen bond O9-H···O5 1.81 Å	4.5

### CP(C)CC(=O)OC(=O)CCO

conformer	shape	relative energy (kJ/mol)
1	C1-P2-C4-C5 49°; P2-C4-C5-O6 -86°; C4-C5-O7-C8 -180°; C5-O7-C8-O9 -99°; O7-C8-C10-C11 -127°; hydrogen bond O12-H···O6 1.96 Å	0.0
2	C1-P2-C4-C5 74°; P2-C4-C5-O6 -89°; C4-C5-O7-C8 -168°; C5-O7-C8-O9 -110°; O7-C8-C10-C11 -131°; hydrogen bond O12-H···O6 1.99 Å	1.3
3	C1-P2-C4-C5 169°; P2-C4-C5-O6 -108°; C4-C5-O7-C8 -166°; C5-O7-C8-O9 -156°; O7-C8-C10-C11 159°; hydrogen bond O12-H···O9 2.16 Å	1.7
4	C1-P2-C4-C5 54°; P2-C4-C5-O6 89°; C4-C5-O7-C8 167°; C5-O7-C8-O9 143°; O7-C8-C10-C11 -132°	2.5
5	C1-P2-C4-C5 -75°; P2-C4-C5-O6 15°; C4-C5-O7-C8 -149°; C5-O7-C8-O9 27°; O7-C8-C10-C11 -179°; hydrogen bond O12-H···O9 2.24 Å	3.7

### C=Cc1nnc([C@H](C)[C@]23CC[C@@H](F)NCC[C@H]2CCNC3)cc1N

conformer	shape	relative energy (kJ/mol)
1	C1-C2-C3-N4 -153°; N5-C6-C7-C8 -138°; C6-C7-C9-C10 64°; C22-C23-N24-H51 -155°; C7 on C9 axial; C10 on C9 equatorial; C16 on C17 axial	0.0
2	C1-C2-C3-N4 -154°; N5-C6-C7-C8 -136°; C6-C7-C9-C10 68°; C22-C23-N24-H51 -155°; C7 on C9 axial; C10 on C9 equatorial; C16 on C17 axial	0.1
3	C1-C2-C3-N4 -154°; N5-C6-C7-C8 -150°; C6-C7-C9-C10 56°; C22-C23-N24-H51 -22°; C7 on C9 axial; C10 on C9 equatorial; C16 on C17 axial	1.9
4	C1-C2-C3-N4 -153°; N5-C6-C7-C8 -126°; C6-C7-C9-C10 -68°; C22-C23-N24-H51 -22°; C7 on C9 axial; C10 on C9 equatorial; C16 on C17 axial	16.9